## Computed vibrations (isolated molecules, harmonic)

### FC(F)[SiH2]CC1CC1, C5H10F2Si

Frequencies (harmonic, cm-1): 54, 58, 75, 133, 168, 268, 287, 344, 382, 487, 570, 623, 686, 765, 787, 792, 825, 841, 876, 939, 954, 989, 1047, 1052, 1082, 1091, 1116, 1145, 1205, 1219, 1232, 1250, 1354, 1368, 1408, 1451, 1476, 1518, 2252, 2269, 3027, 3068, 3075, 3139, 3146, 3152, 3227, 3241
Zero-point energy: 368 kJ/mol
Entropy at 298.15 K (vibrations below 60 cm^-1 counted as 60): 408.8 J/(mol K)
Rotational constants (GHz): 2.902, 0.957, 0.821

### C=CCCC(C(=O)O)C(=O)O, C7H10O4

Frequencies (harmonic, cm-1): 27, 34, 69, 76, 115, 161, 173, 231, 295, 366, 390, 436, 481, 539, 595, 626, 638, 662, 740, 749, 801, 887, 918, 942, 976, 991, 1021, 1048, 1104, 1130, 1160, 1187, 1239, 1247, 1287, 1315, 1327, 1361, 1384, 1393, 1430, 1460, 1487, 1500, 1694, 1815, 1830, 3043, 3057, 3082, 3097, 3114, 3136, 3144, 3236, 3770, 3772
Zero-point energy: 441 kJ/mol
Entropy at 298.15 K (vibrations below 60 cm^-1 counted as 60): 451.4 J/(mol K)
Rotational constants (GHz): 1.411, 0.813, 0.654

### CS[C@@H]1NC(=O)[C@H]1C(F)(F)F, C5H6F3NOS

Frequencies (harmonic, cm-1): 45, 57, 67, 111, 143, 167, 190, 259, 312, 351, 370, 412, 514, 543, 570, 601, 721, 738, 750, 847, 907, 959, 981, 992, 1022, 1058, 1151, 1160, 1179, 1218, 1272, 1296, 1307, 1364, 1387, 1402, 1478, 1490, 1879, 3048, 3068, 3137, 3138, 3155, 3627
Zero-point energy: 302 kJ/mol
Entropy at 298.15 K (vibrations below 60 cm^-1 counted as 60): 445.2 J/(mol K)
Rotational constants (GHz): 1.284, 0.782, 0.557

### CC(C)(C)[C@@]1(CO)CCCNC1, C10H21NO

Frequencies (harmonic, cm-1): 94, 132, 147, 216, 232, 249, 260, 280, 306, 320, 331, 346, 362, 376, 406, 430, 450, 461, 477, 522, 570, 705, 741, 810, 825, 878, 892, 921, 928, 949, 950, 962, 978, 993, 1019, 1046, 1061, 1077, 1087, 1110, 1153, 1166, 1197, 1219, 1232, 1257, 1265, 1267, 1307, 1333, 1340, 1358, 1368, 1389, 1405, 1405, 1409, 1427, 1436, 1475, 1481, 1488, 1493, 1493, 1496, 1500, 1503, 1512, 1520, 1524, 1526, 1527, 2944, 2986, 3009, 3028, 3032, 3035, 3040, 3052, 3074, 3083, 3085, 3086, 3101, 3104, 3109, 3117, 3121, 3124, 3124, 3528, 3625
Zero-point energy: 806 kJ/mol
Entropy at 298.15 K (vibrations below 60 cm^-1 counted as 60): 441.4 J/(mol K)
Rotational constants (GHz): 1.392, 0.734, 0.680